## Vibrations, calculated (gas phase, harmonic)

### CO[C@](O)(Cc1ccc(C)cc1)[C@H]1CO1, C12H16O3

Frequencies (harmonic, cm-1): 36, 43, 50, 68, 109, 127, 158, 196, 209, 225, 277, 284, 333, 348, 372, 396, 416, 446, 489, 537, 565, 588, 650, 663, 728, 754, 773, 827, 850, 856, 862, 912, 918, 963, 983, 988, 1010, 1040, 1043, 1065, 1101, 1110, 1115, 1135, 1164, 1170, 1179, 1187, 1204, 1232, 1234, 1246, 1261, 1295, 1328, 1345, 1352, 1399, 1417, 1443, 1456, 1479, 1484, 1497, 1502, 1505, 1524, 1528, 1557, 1622, 1666, 3025, 3038, 3061, 3093, 3104, 3114, 3126, 3126, 3148, 3154, 3161, 3169, 3179, 3197, 3227, 3725
Zero-point energy: 685 kJ/mol
Entropy at 298.15 K (vibrations below 60 cm^-1 counted as 60): 510.1 J/(mol K)
Rotational constants (GHz): 1.394, 0.342, 0.323

### CO[C@](O)(Cc1ccc(C)cc1)[C@@H]1CO1, C12H16O3

Frequencies (harmonic, cm-1): 4, 37, 55, 58, 85, 101, 156, 173, 201, 216, 268, 302, 333, 363, 381, 395, 414, 421, 462, 488, 524, 600, 646, 654, 727, 765, 777, 836, 848, 858, 877, 902, 916, 967, 988, 1004, 1005, 1042, 1048, 1065, 1073, 1108, 1129, 1136, 1169, 1184, 1186, 1204, 1217, 1226, 1233, 1245, 1259, 1291, 1313, 1334, 1354, 1388, 1418, 1444, 1470, 1475, 1485, 1494, 1502, 1504, 1524, 1527, 1555, 1622, 1665, 3027, 3039, 3064, 3102, 3105, 3120, 3121, 3127, 3135, 3148, 3166, 3169, 3183, 3197, 3228, 3766
Zero-point energy: 684 kJ/mol
Entropy at 298.15 K (vibrations below 60 cm^-1 counted as 60): 518.2 J/(mol K)
Rotational constants (GHz): 1.409, 0.317, 0.288

### NC(=O)c1scc([C@H](O)c2ccccc2C(F)F)c1O, C13H11F2NO3S

Frequencies (harmonic, cm-1): 25, 36, 41, 66, 74, 108, 120, 136, 138, 150, 186, 231, 235, 264, 279, 305, 314, 338, 356, 372, 425, 440, 472, 525, 530, 546, 558, 561, 597, 621, 650, 669, 717, 744, 760, 769, 787, 805, 830, 851, 866, 880, 904, 931, 980, 1008, 1061, 1066, 1075, 1084, 1105, 1123, 1149, 1165, 1179, 1207, 1214, 1249, 1263, 1300, 1320, 1347, 1388, 1395, 1412, 1427, 1450, 1492, 1499, 1521, 1531, 1628, 1634, 1636, 1656, 1701, 3069, 3120, 3182, 3193, 3206, 3222, 3260, 3375, 3607, 3745, 3835
Zero-point energy: 594 kJ/mol
Entropy at 298.15 K (vibrations below 60 cm^-1 counted as 60): 582.3 J/(mol K)
Rotational constants (GHz): 0.498, 0.199, 0.182

### CC1Nc2ccccc2N1, C8H10N2

Frequencies (harmonic, cm-1): 83, 195, 233, 267, 272, 421, 436, 456, 538, 550, 601, 622, 697, 740, 761, 788, 844, 870, 898, 907, 938, 952, 980, 1035, 1099, 1113, 1153, 1164, 1171, 1235, 1271, 1292, 1316, 1367, 1383, 1411, 1428, 1454, 1498, 1502, 1504, 1528, 1651, 1660, 2975, 3044, 3128, 3131, 3183, 3192, 3200, 3211, 3500, 3579
Zero-point energy: 445 kJ/mol
Entropy at 298.15 K (vibrations below 60 cm^-1 counted as 60): 367.5 J/(mol K)
Rotational constants (GHz): 3.598, 1.001, 0.802